Isomers, calculated (gas phase, 298.15 K)

C12H13BN4O2 (±1.2 kJ/mol)

isomer	enthalpy above the lowest of these (kJ/mol)
Nc1ccccc1/N=C\c1cnncc1CB(O)O	4
Nc1ccccc1/N=C/c1cnncc1CB(O)O	0

C10H16OS (±0.9 kJ/mol)

isomer	enthalpy above the lowest of these (kJ/mol)
O=C[C@]12CCC[C@@H](S)[C@H]1CCC2	0
O=C[C@]12CCC[C@H](S)[C@H]1CCC2	1
O=C[C@@]12CCC[C@H](S)[C@H]1CCC2	8
O=C[C@]12CCC[C@H](S)[C@@H]1CCC2	17

C13H21F2N3O (±1.2 kJ/mol)

isomer	enthalpy above the lowest of these (kJ/mol)
C[C@H]1CC[C@H](Cc2[nH]cnc2NO)CC[C@H]1C(F)F	1
C[C@H]1CC[C@H](Cc2[nH]cnc2NO)CC[C@@H]1C(F)F	0
C[C@H]1CC[C@@H](Cc2[nH]cnc2NO)CC[C@@H]1C(F)F	1
C[C@H]1CC[C@@H](Cc2[nH]cnc2NO)CC[C@H]1C(F)F	4

C11H12OS (±1 kJ/mol)

isomer	enthalpy above the lowest of these (kJ/mol)
O=C[C@H](/C=C\S)Cc1ccccc1	0
O=C[C@H](/C=C/S)Cc1ccccc1	4

C10H11NO3 (±3 kJ/mol)

isomer	enthalpy above the lowest of these (kJ/mol)
CC(=O)Nc1ccc(CC(=O)O)cc1	0
CC(=O)c1cc(CO)cc(C(N)=O)c1	55
CC(=O)Nc1ccc(OC(C)=O)cc1	38
COC(=O)c1ccc(NC(C)=O)cc1	31
COC(=O)c1cc(N)cc(C(C)=O)c1	60
CC(=O)Oc1cc(C)cc(C(N)=O)c1	12

C10H19NO2 (±1 kJ/mol)

isomer	enthalpy above the lowest of these (kJ/mol)
CCOCC[C@H]1CNC[C@@H](C=O)C1	1
CCOCC[C@H]1CNC[C@H](C=O)C1	0